Bonds broken and formed (computed, gas phase, 298.15 K, bond dissociation enthalpies in kcal/mol, ±0.4 kcal/mol)

Clc1ncco1 + water, O → Oc1coc(Cl)n1 + hydrogen, [H][H]: ΔH 15.8 kcal/mol
  broken: C-H in Clc1ncco1 119.5, O-H in water, O 118.6
  formed: C-O in Oc1coc(Cl)n1 118.2, H-H in hydrogen, [H][H] 104.1